**Bond lengths and angles of C=C(C)/C(C)=C\C, calculated (isolated molecules, atoms numbered as in the SMILES, hydrogens last)**

bond	length (Å)
C1=C2	1.337
C2-C3	1.504
C2-C4	1.483
C4-C5	1.506
C4=C6	1.341
C6-C7	1.496

angle	value (degrees)
C1-C2-C3	121.4
C1-C2-C4	121.8
C3-C2-C4	116.8
C2-C4-C5	115.8
C2-C4-C6	123.6
C5-C4-C6	120.5
C4-C6-C7	127.7